# Computed enthalpies of isomers (gas phase, 298.15 K)

## C10H13Cl (±2 kJ/mol)

isomer: enthalpy above the lowest of these (kJ/mol)
C=C(C)/C=C/C=C/C=C/CCl: 183
CC[C@H](C)c1ccc(Cl)cc1: 3
C[C@H](CCCl)c1ccccc1: 3
C[C@H](CCl)Cc1ccccc1: 0

## C14H16S (±3 kJ/mol)

CC(C)(C)c1ccc(-c2ccccc2)s1: 15
CC(C)(C)c1cccc2ccc(S)cc12: 10
CSc1ccc2cccc(C(C)C)c2c1: 0

## C6H11NO3 (±1.9 kJ/mol)

COCC(=N)COC(C)=O: 192
COC(=O)CC(=N)CCO: 149
COCCC(=N)CC(=O)O: 144
N=C(CCCO)CC(=O)O: 108
COC(=O)[C@H](C)CC(N)=O: 33
COC(=O)C[C@H](C)C(N)=O: 31
CC(=O)OC[C@H](C)C(N)=O: 24
CC(=O)N[C@H](C)CC(=O)O: 0

## C12H12F2 (±3 kJ/mol)

FC(F)[C@H]1[C@@H]2[C@@H](Cc3ccccc3)[C@H]12: 66
FC/C(=C/c1ccc(F)cc1)C1CC1: 20
Cc1ccc(CC=C=CC(F)F)cc1: 9
FC(F)C1=C[C@H](Cc2ccccc2)C1: 0

## C8H15N (±1.7 kJ/mol)

CN1CC[C@H](C2CC2)C1: 106
C[C@H]1CCN(C2CC2)C1: 97
C1CCN[C@H]2C[C@H]2CC1: 86
C1CCN(C2CC2)CC1: 82
C=C[C@H]1CCN(CC)C1: 76
C1CC(C2CC2)CCN1: 71
C1CC[C@H](C2CC2)NC1: 64
C=CC1CCN(C)CC1: 58
C=CN1CC[C@H](CC)C1: 53
C=CN1CCC(C)CC1: 34
C=C[C@H]1CCC[C@@H](C)N1: 27
CN1CC[C@H]2CCC[C@H]21: 0

## C12H14N2O2S (±1.1 kJ/mol)

C=C[C@H](CN)S/C=C\c1ccc([N+](=O)[O-])cc1: 1
C=C[C@H](CN)S/C=C/c1ccc([N+](=O)[O-])cc1: 0